Calculated enthalpies of isomers of C3H5FO2 (gas phase, 298.15 K, from a machine-learned potential, ±1.2 kJ/mol)

isomer,ΔH relative to the lowest isomer listed (kJ/mol)
C[C@@H](F)C(=O)O,0
O=COCCF,62
O=C[C@@H](O)CF,101
O=C[C@@H](F)CO,110
O[C@@H]1C[C@@H](F)O1,117
O=CCOCF,128